Conformers, calculated (gas phase, atoms numbered as in the SMILES, hydrogens last, from a machine-learned potential, ±0.1 kcal/mol):

C[S@@](=O)C[C@@H](C=O)[N+](=O)[O-]

conformer: shape | relative energy (kcal/mol)
1: C1-S2-C4-C5 -116°; S2-C4-C5-C6 -54°; C4-C5-C6-O7 -48°; C4-C5-N8-O9 17° | 0.00
2: C1-S2-C4-C5 -166°; S2-C4-C5-C6 162°; C4-C5-C6-O7 -23°; C4-C5-N8-O9 171° | 0.21
3: C1-S2-C4-C5 -76°; S2-C4-C5-C6 109°; C4-C5-C6-O7 -20°; C4-C5-N8-O9 173° | 0.26
4: C1-S2-C4-C5 -150°; S2-C4-C5-C6 77°; C4-C5-C6-O7 48°; C4-C5-N8-O9 -7° | 2.35

CC(C)CC[C@@H](Cl)[S@@](C)=O

1: C1-C2-C4-C5 -63°; C2-C4-C5-C6 -177°; C4-C5-C6-Cl7 72°; C5-C6-S8-C9 -58° | 0.00
2: C1-C2-C4-C5 -64°; C2-C4-C5-C6 177°; C4-C5-C6-Cl7 72°; C5-C6-S8-C9 -58° | 0.72
3: C1-C2-C4-C5 176°; C2-C4-C5-C6 -65°; C4-C5-C6-Cl7 88°; C5-C6-S8-C9 -58° | 1.06
4: C1-C2-C4-C5 -175°; C2-C4-C5-C6 172°; C4-C5-C6-Cl7 64°; C5-C6-S8-C9 -177° | 1.07
5: C1-C2-C4-C5 -180°; C2-C4-C5-C6 -55°; C4-C5-C6-Cl7 179°; C5-C6-S8-C9 -48° | 1.40